# Bond lengths and angles of CN[C@@]1(S[C@@H]2CNC[C@H]2C(=O)OC)Cc2cncnc2C1, calculated (gas phase, atoms numbered as in the SMILES, hydrogens last)

| bond | length (Å) |
| --- | --- |
| C1-N2 | 1.454 |
| N2-C3 | 1.439 |
| C3-S4 | 1.855 |
| S4-C5 | 1.810 |
| C5-C6 | 1.542 |
| C6-N7 | 1.456 |
| N7-C8 | 1.463 |
| C8-C9 | 1.549 |
| C9-C10 | 1.508 |
| C10=O11 | 1.203 |
| C10-O12 | 1.352 |
| O12-C13 | 1.436 |
| C3-C14 | 1.553 |
| C14-C15 | 1.501 |
| C15:C16 | 1.379 |
| C16:N17 | 1.342 |
| N17:C18 | 1.330 |
| C18:N19 | 1.341 |
| N19:C20 | 1.325 |
| C20-C21 | 1.499 |
| C21-C3 | 1.544 |
| C9-C5 | 1.556 |
| C20:C15 | 1.392 |

| angle | value (degrees) |
| --- | --- |
| C1-N2-C3 | 117.8 |
| N2-C3-S4 | 115.1 |
| N2-C3-C14 | 106.8 |
| N2-C3-C21 | 110.3 |
| S4-C3-C14 | 114.0 |
| S4-C3-C21 | 105.8 |
| C14-C3-C21 | 104.2 |
| C3-S4-C5 | 103.1 |
| S4-C5-C6 | 107.7 |
| S4-C5-C9 | 114.5 |
| C6-C5-C9 | 102.3 |
| C5-C6-N7 | 106.1 |
| C6-N7-C8 | 103.7 |
| N7-C8-C9 | 107.6 |